Bond dissociation enthalpy by substituent, computed (isolated molecules, 298.15 K, machine-learned potential, ±2 kJ/mol)

substituent: molecule | product | bond dissociation enthalpy (kJ/mol)
- carboxy: CSc1ccc2c(C(=O)O)c[nH]c2c1 | CSc1c[c]c2c(C(=O)O)c[nH]c2c1 + [H] | 479.5
- hydroxymethyl: CSc1ccc2c(CO)c[nH]c2c1 | CSc1c[c]c2c(CO)c[nH]c2c1 + [H] | 475.3
- vinyl: C=Cc1c[nH]c2cc(SC)ccc12 | C=Cc1c[nH]c2cc(SC)c[c]c12 + [H] | 466.5
- amino: CSc1ccc2c(N)c[nH]c2c1 | CSc1c[c]c2c(N)c[nH]c2c1 + [H] | 471.6
- bromo: CSc1ccc2c(Br)c[nH]c2c1 | CSc1c[c]c2c(Br)c[nH]c2c1 + [H] | 477.0
- isopropyl: CSc1ccc2c(C(C)C)c[nH]c2c1 | CSc1c[c]c2c(C(C)C)c[nH]c2c1 + [H] | 468.4
- methyl: CSc1ccc2c(C)c[nH]c2c1 | CSc1c[c]c2c(C)c[nH]c2c1 + [H] | 472.1
- methoxycarbonyl: COC(=O)c1c[nH]c2cc(SC)ccc12 | COC(=O)c1c[nH]c2cc(SC)c[c]c12 + [H] | 477.4
- benzyl: CSc1ccc2c(Cc3ccccc3)c[nH]c2c1 | CSc1c[c]c2c(Cc3ccccc3)c[nH]c2c1 + [H] | 472.3
- mercapto: CSc1ccc2c(S)c[nH]c2c1 | CSc1c[c]c2c(S)c[nH]c2c1 + [H] | 476.0
- aminomethyl: CSc1ccc2c(CN)c[nH]c2c1 | CSc1c[c]c2c(CN)c[nH]c2c1 + [H] | 470.8
- cyano: CSc1ccc2c(C#N)c[nH]c2c1 | CSc1c[c]c2c(C#N)c[nH]c2c1 + [H] | 477.9

- methoxycarbonyl: COC(=O)COC(=O)c1cccc(C2CC2)c1 | COC(=O)CO[C]=O + [c]1cccc(C2CC2)c1 | 457.2
- H: COC(=O)c1cccc(C2CC2)c1 | CO[C]=O + [c]1cccc(C2CC2)c1 | 451.6
- aminomethyl: NCCOC(=O)c1cccc(C2CC2)c1 | NCCO[C]=O + [c]1cccc(C2CC2)c1 | 450.1
- nitro: O=C(OC[N+](=O)[O-])c1cccc(C2CC2)c1 | O=[C]OC[N+](=O)[O-] + [c]1cccc(C2CC2)c1 | 466.9
- carboxy: O=C(O)COC(=O)c1cccc(C2CC2)c1 | O=[C]OCC(=O)O + [c]1cccc(C2CC2)c1 | 457.6
- hydroxy: O=C(OCO)c1cccc(C2CC2)c1 | O=[C]OCO + [c]1cccc(C2CC2)c1 | 454.9
- amino: NCOC(=O)c1cccc(C2CC2)c1 | NCO[C]=O + [c]1cccc(C2CC2)c1 | 447.0
- hydroxymethyl: O=C(OCCO)c1cccc(C2CC2)c1 | O=[C]OCCO + [c]1cccc(C2CC2)c1 | 451.6
- methoxy: COCOC(=O)c1cccc(C2CC2)c1 | COCO[C]=O + [c]1cccc(C2CC2)c1 | 445.1
- methylsulfonyl: CS(=O)(=O)COC(=O)c1cccc(C2CC2)c1 | CS(=O)(=O)CO[C]=O + [c]1cccc(C2CC2)c1 | 459.4
- dimethylamino: CN(C)COC(=O)c1cccc(C2CC2)c1 | CN(C)CO[C]=O + [c]1cccc(C2CC2)c1 | 442.1
- isopropyl: CC(C)COC(=O)c1cccc(C2CC2)c1 | CC(C)CO[C]=O + [c]1cccc(C2CC2)c1 | 450.2

- formyl: CN(C)CCC(Br)C=O | CN(C)CC[CH]C=O + [Br] | 262.4
- carbamoyl: CN(C)CCC(Br)C(N)=O | CN(C)CC[CH]C(N)=O + [Br] | 272.4
- H: CN(C)CCCBr | [CH2]CCN(C)C + [Br] | 301.2
- methoxymethyl: COCC(Br)CCN(C)C | COC[CH]CCN(C)C + [Br] | 305.1
- ethyl: CCC(Br)CCN(C)C | CC[CH]CCN(C)C + [Br] | 304.1
- hydroxymethyl: CN(C)CCC(Br)CO | CN(C)CC[CH]CO + [Br] | 297.9
- cyano: CN(C)CCC(Br)C#N | CN(C)CC[CH]C#N + [Br] | 248.5